Calculated bonds broken and formed (isolated molecules, 298.15 K, bond dissociation enthalpies in kJ/mol, ±2 kJ/mol)

N#CCC(=O)C(O)[N+](=O)[O-] + hydrogen sulfide (S) -> N#CCS + O=CC(O)[N+](=O)[O-]; broken C-C in N#CCC(=O)C(O)[N+](=O)[O-] 322.1, S-H in hydrogen sulfide (S) 380.5; formed C-S in N#CCS 269.4, C-H in O=CC(O)[N+](=O)[O-] 389.4; ΔH 702.6 - 658.8 = 43.8 kJ/mol